**Geometry and vibrations of O=S(=O)(N[C@H]1CCO[C@H]2C[C@@H]12)c1ccccc1, C12H15NO3S (computed, isolated molecules, Å, at the energy minimum)**

Frequencies (harmonic, cm-1): 39, 40, 45, 86, 115, 149, 180, 203, 262, 290, 293, 316, 343, 405, 412, 416, 446, 491, 495, 526, 573, 598, 622, 624, 696, 701, 729, 754, 769, 810, 844, 861, 898, 927, 948, 949, 976, 996, 1013, 1016, 1027, 1045, 1046, 1066, 1080, 1098, 1100, 1102, 1121, 1141, 1176, 1188, 1191, 1199, 1206, 1243, 1252, 1296, 1328, 1338, 1345, 1348, 1367, 1382, 1398, 1413, 1424, 1446, 1481, 1487, 1495, 1513, 1518, 1634, 1638, 3002, 3029, 3041, 3094, 3120, 3141, 3157, 3176, 3187, 3196, 3204, 3212, 3216, 3235, 3546
Zero-point energy: 163.7 kcal/mol
Entropy at 298.15 K (vibrations below 60 cm^-1 counted as 60): 507.3 J/(mol K)
Rotational constants (GHz): 0.674, 0.352, 0.274

32
C12H15NO3S
O -0.52 -1.03 -2.65
S -0.41 -1.77 -1.43
O -0.68 -3.17 -1.40
N -1.38 -1.12 -0.27
C -1.75 0.29 -0.36
C -2.80 0.58 0.71
C -2.94 2.08 0.90
O -1.75 2.61 1.46
C -0.62 2.40 0.67
C 0.27 1.24 1.03
C -0.55 1.20 -0.24
C 1.21 -1.49 -0.80
C 2.11 -0.73 -1.54
C 3.39 -0.52 -1.04
C 3.76 -1.07 0.19
C 2.85 -1.84 0.91
C 1.57 -2.06 0.42
H -2.15 -1.76 -0.12
H -2.21 0.50 -1.34
H -2.49 0.14 1.66
H -3.75 0.13 0.43
H -3.73 2.31 1.60
H -3.16 2.56 -0.06
H -0.16 3.32 0.33
H -0.08 0.64 1.85
H 1.34 1.34 0.93
H -0.00 1.34 -1.16
H 1.80 -0.32 -2.48
H 4.10 0.06 -1.60
H 4.75 -0.91 0.57
H 3.14 -2.27 1.86
H 0.85 -2.65 0.97